## Vibrations, computed (isolated molecules, harmonic)

### NC(=O)[C@H]1O[C@@H]1OC(F)(F)F, C4H4F3NO3

Frequencies (harmonic, cm-1): 33, 61, 73, 124, 168, 253, 305, 382, 385, 440, 484, 525, 571, 594, 630, 669, 688, 758, 850, 891, 941, 968, 1093, 1104, 1152, 1162, 1218, 1255, 1272, 1324, 1344, 1403, 1497, 1616, 1787, 3178, 3194, 3595, 3733
Zero-point energy: 59.6 kcal/mol
Entropy at 298.15 K (vibrations below 60 cm^-1 counted as 60): 421.6 J/(mol K)
Rotational constants (GHz): 2.878, 0.518, 0.500

### NC(=O)[C@H]1O[C@H]1c1ccc(C(F)(F)F)cc1, C10H8F3NO2

Frequencies (harmonic, cm-1): 6, 28, 43, 63, 101, 126, 194, 213, 258, 271, 307, 350, 396, 408, 441, 470, 492, 511, 563, 585, 596, 613, 643, 655, 736, 755, 777, 805, 848, 860, 890, 920, 962, 982, 995, 1039, 1075, 1090, 1100, 1127, 1139, 1179, 1204, 1209, 1218, 1279, 1325, 1343, 1350, 1358, 1414, 1439, 1465, 1565, 1613, 1627, 1671, 1772, 3133, 3178, 3190, 3193, 3212, 3217, 3600, 3742
Zero-point energy: 107.1 kcal/mol
Entropy at 298.15 K (vibrations below 60 cm^-1 counted as 60): 498.5 J/(mol K)
Rotational constants (GHz): 1.190, 0.263, 0.247

### NC(=O)[C@H]1O[C@@H]1c1ccc(C(F)(F)F)cc1, C10H8F3NO2

Frequencies (harmonic, cm-1): 4, 39, 43, 69, 100, 135, 172, 198, 248, 299, 319, 383, 399, 410, 423, 460, 496, 519, 567, 584, 600, 611, 641, 658, 728, 754, 779, 839, 855, 862, 894, 917, 943, 980, 997, 1037, 1091, 1102, 1110, 1128, 1139, 1180, 1202, 1208, 1219, 1264, 1316, 1340, 1346, 1358, 1395, 1437, 1478, 1564, 1611, 1632, 1672, 1781, 3140, 3173, 3184, 3198, 3212, 3215, 3594, 3733
Zero-point energy: 107.2 kcal/mol
Entropy at 298.15 K (vibrations below 60 cm^-1 counted as 60): 498.6 J/(mol K)
Rotational constants (GHz): 1.756, 0.189, 0.186